Conformers, computed (gas phase, atoms numbered as in the SMILES, hydrogens last, ±0.004 eV)

**C[S@@](=O)[C@H](F)C[N+](=O)[O-]**

conformer	shape	ΔE (eV)
1	C1-S2-C4-F5 -44°; S2-C4-C6-N7 -173°; C4-C6-N7-O8 42°	0.000
2	C1-S2-C4-F5 59°; S2-C4-C6-N7 -162°; C4-C6-N7-O8 40°	0.006
3	C1-S2-C4-F5 -44°; S2-C4-C6-N7 -75°; C4-C6-N7-O8 176°	0.045
4	C1-S2-C4-F5 44°; S2-C4-C6-N7 -85°; C4-C6-N7-O8 -28°	0.119
5	C1-S2-C4-F5 174°; S2-C4-C6-N7 57°; C4-C6-N7-O8 124°	0.138

**C[S@@](=O)[C@@H](F)Cc1ccc(C#N)cc1**

conformer	shape	ΔE (eV)
1	C1-S2-C4-F5 69°; S2-C4-C6-C7 -57°; C4-C6-C7-C8 96°	0.000
2	C1-S2-C4-F5 64°; S2-C4-C6-C7 172°; C4-C6-C7-C8 84°	0.022
3	C1-S2-C4-F5 147°; S2-C4-C6-C7 77°; C4-C6-C7-C8 75°	0.055

**C[S@@](=O)[C@H](F)Cc1ccc(C#N)cc1**

conformer	shape	ΔE (eV)
1	C1-S2-C4-F5 -41°; S2-C4-C6-C7 -64°; C4-C6-C7-C8 96°	0.000
2	C1-S2-C4-F5 -44°; S2-C4-C6-C7 -177°; C4-C6-C7-C8 97°	0.045
3	C1-S2-C4-F5 63°; S2-C4-C6-C7 -163°; C4-C6-C7-C8 92°	0.048
4	C1-S2-C4-F5 41°; S2-C4-C6-C7 67°; C4-C6-C7-C8 75°	0.073

**C[S@@](=O)[C@@H](F)Cc1ccc(Cl)cc1**

conformer	shape	ΔE (eV)
1	C1-S2-C4-F5 68°; S2-C4-C6-C7 -57°; C4-C6-C7-C8 97°	0.000
2	C1-S2-C4-F5 64°; S2-C4-C6-C7 172°; C4-C6-C7-C8 83°	0.017
3	C1-S2-C4-F5 148°; S2-C4-C6-C7 76°; C4-C6-C7-C8 -104°	0.043
4	C1-S2-C4-F5 157°; S2-C4-C6-C7 177°; C4-C6-C7-C8 80°	0.099

**C[S@@](=O)[C@H](F)Cc1ccc(Cl)cc1**

conformer	shape	ΔE (eV)
1	C1-S2-C4-F5 -41°; S2-C4-C6-C7 -64°; C4-C6-C7-C8 96°	0.000
2	C1-S2-C4-F5 63°; S2-C4-C6-C7 -164°; C4-C6-C7-C8 95°	0.049
3	C1-S2-C4-F5 62°; S2-C4-C6-C7 -163°; C4-C6-C7-C8 -97°	0.053
4	C1-S2-C4-F5 43°; S2-C4-C6-C7 67°; C4-C6-C7-C8 75°	0.075
5	C1-S2-C4-F5 -178°; S2-C4-C6-C7 47°; C4-C6-C7-C8 62°	0.159

**C[S@@](=O)[C@@H](F)Cc1ccccc1**

conformer	shape	ΔE (eV)
1	C1-S2-C4-F5 68°; S2-C4-C6-C7 -57°; C4-C6-C7-C8 -84°	0.000
2	C1-S2-C4-F5 64°; S2-C4-C6-C7 170°; C4-C6-C7-C8 80°	0.010
3	C1-S2-C4-F5 149°; S2-C4-C6-C7 77°; C4-C6-C7-C8 74°	0.033